Bond dissociation enthalpies, computed (isolated molecules, 298.15 K, ±0.4 kcal/mol)

Fc1cocc1C1CC1:

| bond | radicals formed | bond dissociation enthalpy (kcal/mol) |
| --- | --- | --- |
| C-F | [F] + [c]1cocc1C1CC1 | 126.6 |
| C-C | Fc1[c]coc1 + [CH]1CC1 | 120.7 |
| C-H | Fc1[c]occ1C1CC1 + [H] | 121.4 |
| C-H | Fc1co[c]c1C1CC1 + [H] | 119.7 |
| C-H | Fc1cocc1[C]1CC1 + [H] | 99.4 |
| C-H | Fc1cocc1C1[CH]C1 + [H] | 108.9 |

Fc1cocc1F:

| bond | radicals formed | bond dissociation enthalpy (kcal/mol) |
| --- | --- | --- |
| C-F | [F] + Fc1[c]coc1 | 125.7 |
| C-H | Fc1[c]occ1F + [H] | 121.7 |

N#Cc1ccoc1:

| bond | radicals formed | bond dissociation enthalpy (kcal/mol) |
| --- | --- | --- |
| C-C | [C]#N + [c]1ccoc1 | 140.3 |
| C-H | N#Cc1[c]coc1 + [H] | 121.7 |
| C-H | N#Cc1c[c]oc1 + [H] | 120.9 |
| C-H | N#Cc1[c]occ1 + [H] | 121.4 |